**Acidities (computed, isolated molecules, 298.15 K, ±2 kJ/mol)**

Cc1cccc(C(=O)CCc2ccccc2)c1

ion formed: atom | deprotonation enthalpy (kJ/mol)
- Cc1cccc(C(=O)[CH-]Cc2ccccc2)c1: C | 1488.2

CC(C)CC(=O)C=C(O)C1CO1

- CC(C)CC(=O)C=C([O-])C1CO1: O | 1414.3